Computed vibrations (gas phase, harmonic):

C=C[C@@H](N)O/C=C\Oc1ccccc1, C11H13NO2:

Vibrational wavenumbers, cm⁻¹: 23, 38, 44, 76, 136, 153, 192, 195, 265, 316, 352, 408, 420, 443, 484, 498, 516, 557, 612, 622, 688, 703, 751, 768, 779, 794, 840, 860, 903, 907, 918, 944, 956, 981, 1000, 1014, 1022, 1030, 1047, 1099, 1117, 1146, 1170, 1177, 1188, 1220, 1261, 1316, 1325, 1342, 1355, 1387, 1418, 1423, 1461, 1492, 1529, 1638, 1648, 1655, 1700, 1730, 3095, 3162, 3184, 3186, 3188, 3193, 3205, 3210, 3213, 3215, 3258, 3527, 3627
Zero-point energy: 582.1 kJ/mol
Entropy at 298.15 K (vibrations below 60 cm^-1 counted as 60): 479.3 J/(mol K)
Rotational constants (GHz): 1.747, 0.331, 0.309

C=C[C@@H](N)O/C=C/[S@@](C)=O, C6H11NO2S:

Vibrational wavenumbers, cm⁻¹: 44, 56, 98, 108, 126, 208, 227, 253, 290, 310, 348, 364, 399, 411, 449, 574, 615, 698, 704, 787, 811, 856, 890, 940, 954, 960, 978, 981, 1018, 1106, 1112, 1163, 1206, 1235, 1266, 1314, 1331, 1358, 1385, 1429, 1454, 1461, 1472, 1655, 1670, 1700, 3043, 3046, 3149, 3157, 3158, 3181, 3185, 3195, 3252, 3523, 3618
Zero-point energy: 444.3 kJ/mol
Entropy at 298.15 K (vibrations below 60 cm^-1 counted as 60): 449.3 J/(mol K)
Rotational constants (GHz): 2.266, 0.545, 0.486

C=C[C@@H](N)O/C=C/[S@](C)=O, C6H11NO2S:

Vibrational wavenumbers, cm⁻¹: 44, 57, 97, 109, 129, 205, 233, 254, 281, 312, 344, 369, 393, 426, 440, 568, 617, 696, 702, 787, 812, 858, 891, 940, 954, 964, 978, 980, 1015, 1106, 1112, 1162, 1206, 1232, 1263, 1314, 1331, 1358, 1384, 1427, 1455, 1462, 1472, 1655, 1670, 1701, 3034, 3042, 3149, 3156, 3162, 3181, 3183, 3192, 3256, 3522, 3617
Zero-point energy: 444.2 kJ/mol
Entropy at 298.15 K (vibrations below 60 cm^-1 counted as 60): 449.0 J/(mol K)
Rotational constants (GHz): 2.269, 0.540, 0.492

C=C[C@@H](N)O/C=C\[S@@](C)=O, C6H11NO2S:

Vibrational wavenumbers, cm⁻¹: 25, 37, 56, 98, 105, 189, 231, 258, 276, 321, 338, 355, 436, 462, 502, 562, 610, 684, 692, 726, 800, 830, 918, 931, 951, 959, 964, 974, 1018, 1075, 1112, 1125, 1152, 1223, 1243, 1316, 1322, 1360, 1395, 1419, 1456, 1463, 1470, 1666, 1678, 1702, 3024, 3042, 3136, 3152, 3156, 3164, 3189, 3215, 3259, 3514, 3608
Zero-point energy: 442.3 kJ/mol
Entropy at 298.15 K (vibrations below 60 cm^-1 counted as 60): 455.0 J/(mol K)
Rotational constants (GHz): 2.157, 0.587, 0.516

C=C[C@@H](N)O/C=C\[S@](C)=O, C6H11NO2S:

Vibrational wavenumbers, cm⁻¹: 52, 58, 78, 106, 138, 196, 239, 266, 292, 304, 342, 379, 414, 463, 542, 558, 615, 689, 708, 764, 777, 856, 909, 926, 952, 960, 968, 985, 1029, 1055, 1074, 1089, 1177, 1216, 1277, 1320, 1332, 1365, 1394, 1429, 1458, 1466, 1476, 1651, 1677, 1696, 3043, 3098, 3127, 3148, 3155, 3162, 3172, 3206, 3250, 3488, 3574
Zero-point energy: 443.5 kJ/mol
Entropy at 298.15 K (vibrations below 60 cm^-1 counted as 60): 446.8 J/(mol K)
Rotational constants (GHz): 2.990, 0.586, 0.544

C=C[C@@H](N)O/C=C/[SiH3], C5H11NOSi:

Vibrational wavenumbers, cm⁻¹: 62, 88, 117, 149, 170, 229, 260, 290, 349, 361, 485, 546, 592, 649, 668, 694, 813, 826, 870, 916, 946, 952, 961, 964, 985, 1002, 1023, 1061, 1150, 1190, 1256, 1263, 1320, 1355, 1387, 1428, 1466, 1635, 1665, 1701, 2239, 2246, 2248, 3048, 3158, 3159, 3176, 3187, 3254, 3521, 3613
Zero-point energy: 398.9 kJ/mol
Entropy at 298.15 K (vibrations below 60 cm^-1 counted as 60): 410.0 J/(mol K)
Rotational constants (GHz): 5.869, 0.639, 0.606